One bond to hydrogen stretched or pressed: computed positions (Å) and forces (kJ/mol/Å, ±0.9); atoms in the order of the SMILES, hydrogens last

| molecule | bond | relaxed length (Å) | length (Å) | force on H, away from its neighbour (kJ/mol/Å) | energy above the relaxed shape (kJ/mol) |
| --- | --- | --- | --- | --- | --- |
| CC#CCN(C=O)CCOC | C8–H18 | 1.090 | 1.002 | 358.7 | 14.4 |
| F/C=C/OCCc1ccccc1 | C2–H13 | 1.076 | 0.990 | 387.3 | 15.3 |

CC#CCN(C=O)CCOC:

atom x y z Fx Fy Fz
C1 1.961 -3.265 -2.318 -0.5 2.9 0.7
C2 1.644 -1.942 -1.786 1.0 -4.6 -1.3
C3 1.390 -0.849 -1.345 0.0 0.9 0.5
C4 1.065 0.469 -0.789 -1.8 -0.4 2.0
N5 0.820 0.425 0.641 4.5 5.2 5.3
C6 1.651 1.029 1.519 0.1 2.1 0.3
O7 1.484 1.051 2.724 0.7 -0.8 -1.7
C8 -0.345 -0.281 1.141 80.4 240.3 222.0
C9 -1.524 0.640 1.351 2.1 10.0 6.2
O10 -1.912 1.166 0.098 1.9 -1.5 0.5
C11 -2.961 2.096 0.233 -1.5 -2.4 -2.1
H12 1.239 -4.001 -1.969 -0.2 -0.4 0.0
H13 1.937 -3.255 -3.405 -0.1 0.1 -0.1
H14 2.952 -3.581 -2.000 0.0 -0.1 0.1
H15 1.892 1.157 -0.963 0.5 0.6 -0.3
H16 0.185 0.875 -1.287 -0.3 0.3 -0.4
H17 2.510 1.512 1.029 0.2 0.1 0.0
H18 -0.578 -1.000 0.483 -84.7 -256.7 -235.8
H19 -0.080 -0.741 2.092 0.7 5.4 3.1
H20 -1.244 1.449 2.035 -2.1 -1.9 -1.6
H21 -2.352 0.080 1.800 -2.1 -0.9 1.0
H22 -2.659 2.943 0.855 0.5 1.2 1.2
H23 -3.844 1.630 0.681 0.6 0.7 -0.3
H24 -3.212 2.452 -0.762 0.0 0.0 0.6

F/C=C/OCCc1ccccc1:

atom x y z Fx Fy Fz
F1 4.768 0.141 2.218 6.5 1.4 4.5
C2 3.501 0.238 1.759 67.5 252.2 271.8
C3 2.698 1.158 2.292 6.8 0.7 2.1
O4 1.409 1.396 1.955 0.3 0.6 1.6
C5 0.882 0.568 0.931 0.6 -1.8 0.2
C6 -0.558 0.976 0.694 -1.2 -2.1 1.3
C7 -1.173 0.130 -0.387 1.8 1.0 0.0
C8 -1.077 0.509 -1.726 -0.9 -0.1 -2.1
C9 -1.608 -0.293 -2.731 0.9 1.2 -1.4
C10 -2.239 -1.489 -2.408 -1.8 -1.7 -1.5
C11 -2.336 -1.878 -1.077 -0.3 0.3 0.0
C12 -1.806 -1.072 -0.075 -1.3 -0.9 -0.1
H13 3.291 -0.411 1.042 -81.5 -254.5 -280.3
H14 3.055 1.811 3.073 -1.4 1.1 1.1
H15 0.939 -0.482 1.238 0.5 0.7 -0.1
H16 1.473 0.690 0.018 0.4 -0.1 -0.7
H17 -1.113 0.864 1.626 1.3 0.9 -1.2
H18 -0.583 2.029 0.416 -0.1 1.0 0.1
H19 -0.592 1.442 -1.983 -0.3 -0.4 1.1
H20 -1.533 0.019 -3.764 0.2 -0.4 1.6
H21 -2.657 -2.111 -3.188 1.3 0.9 1.4
H22 -2.830 -2.805 -0.818 0.3 0.5 0.3
H23 -1.893 -1.373 0.961 0.3 -0.4 0.3